Distorted molecules: calculated forces (eV/Å, ±0.009) and positions (Å); atoms in the order of the SMILES, hydrogens last

CC(=O)O/N=C/C=C\[Si](C)(C)C:

Energy above the relaxed shape: 6.12 eV

| atom | Fx (eV/Å) | Fy (eV/Å) | Fz (eV/Å) | x (Å) | y (Å) | z (Å) |
| --- | --- | --- | --- | --- | --- | --- |
| C1 | 1.61 | 2.65 | 0.56 | 4.21 | -1.85 | 1.90 |
| C2 | 1.59 | -4.77 | -3.35 | 2.95 | -2.62 | 1.88 |
| O3 | -2.73 | 4.77 | 0.04 | 3.12 | -3.88 | 2.01 |
| O4 | 1.10 | -0.96 | 1.57 | 1.81 | -2.04 | 1.19 |
| N5 | 11.42 | -5.33 | 6.35 | 2.02 | -0.66 | 0.86 |
| C6 | -14.76 | -3.20 | -4.71 | 1.16 | -0.16 | 0.32 |
| C7 | 3.70 | 1.99 | 1.74 | 0.95 | 1.10 | -0.10 |
| C8 | -2.09 | 5.19 | -2.75 | -0.16 | 1.62 | -0.50 |
| Si9 | 1.60 | -0.33 | -1.20 | -1.91 | 0.97 | -0.84 |
| C10 | -3.84 | -1.81 | 3.45 | -2.83 | 2.42 | -1.63 |
| C11 | -0.75 | 5.44 | -2.18 | -1.71 | -0.56 | -2.11 |
| C12 | 1.01 | -11.63 | -7.64 | -2.65 | 0.52 | 0.76 |
| H13 | 0.64 | -0.07 | 0.28 | 3.97 | -0.98 | 2.52 |
| H14 | -1.07 | -1.52 | 1.06 | 4.57 | -1.28 | 0.96 |
| H15 | -1.47 | 0.68 | -0.55 | 5.08 | -2.45 | 2.33 |
| H16 | 2.45 | 1.72 | -0.25 | 0.10 | -0.91 | 0.26 |
| H17 | 0.15 | 2.04 | -1.17 | 1.84 | 1.53 | 0.35 |
| H18 | -0.79 | -3.02 | 1.13 | 0.02 | 2.82 | -0.82 |
| H19 | 1.72 | 1.39 | -3.24 | -2.37 | 2.66 | -2.48 |
| H20 | 0.41 | -0.84 | -0.84 | -2.99 | 3.28 | -0.92 |
| H21 | 1.82 | 0.74 | 0.48 | -3.90 | 2.03 | -1.91 |
| H22 | 1.32 | -2.70 | 1.29 | -1.04 | -1.24 | -1.79 |
| H23 | -1.17 | -0.41 | 2.01 | -1.19 | -0.15 | -3.10 |
| H24 | -0.14 | -1.04 | 0.02 | -2.72 | -0.79 | -2.41 |
| H25 | 0.52 | 1.04 | 0.81 | -3.60 | 0.00 | 0.43 |
| H26 | -1.13 | 7.09 | 8.09 | -2.71 | 1.10 | 1.45 |
| H27 | -1.11 | 2.87 | -1.00 | -2.08 | -0.52 | 1.18 |

CO/C(C[N+](=O)[O-])=N/CC1CC1:

Energy above the relaxed shape: 1.53 eV

| atom | Fx (eV/Å) | Fy (eV/Å) | Fz (eV/Å) | x (Å) | y (Å) | z (Å) |
| --- | --- | --- | --- | --- | --- | --- |
| C1 | 1.16 | 0.44 | 1.57 | -0.40 | 2.08 | 2.35 |
| O2 | 1.99 | -0.78 | -3.09 | -0.45 | 0.66 | 2.56 |
| C3 | -1.04 | 2.34 | 1.69 | 0.17 | -0.01 | 1.44 |
| C4 | -1.02 | -0.56 | 2.92 | 0.09 | -1.45 | 1.70 |
| N5 | 1.73 | -0.23 | 2.03 | -1.36 | -1.95 | 1.55 |
| O6 | 0.12 | 0.91 | -1.50 | -1.81 | -2.68 | 2.44 |
| O7 | -1.48 | -0.19 | -0.88 | -1.86 | -1.57 | 0.53 |
| N8 | -0.77 | -1.34 | 0.57 | 0.69 | 0.67 | 0.50 |
| C9 | 2.40 | 2.58 | -2.02 | 1.16 | -0.05 | -0.67 |
| C10 | 0.83 | -6.72 | 3.81 | 0.63 | 0.69 | -1.99 |
| C11 | -4.60 | 0.95 | 0.30 | -0.62 | 0.14 | -2.44 |
| C12 | 2.28 | -0.45 | -2.66 | 0.55 | -0.23 | -3.17 |
| H13 | 0.09 | 0.95 | -0.11 | -0.89 | 2.35 | 3.28 |
| H14 | -1.69 | -1.13 | 0.29 | 0.66 | 2.54 | 2.26 |
| H15 | -0.39 | 0.00 | -0.58 | -0.96 | 2.39 | 1.50 |
| H16 | -0.13 | 0.06 | -2.19 | 0.34 | -1.64 | 2.82 |
| H17 | 0.90 | -0.92 | -0.48 | 0.62 | -2.01 | 0.98 |
| H18 | -1.71 | -0.48 | 0.05 | 2.31 | 0.09 | -0.68 |
| H19 | -0.26 | -0.38 | 0.20 | 0.93 | -1.10 | -0.76 |
| H20 | 1.13 | 4.75 | -0.59 | 0.96 | 1.61 | -2.09 |
| H21 | 0.02 | -0.89 | 0.04 | -1.27 | 0.92 | -2.89 |
| H22 | 0.95 | 1.09 | -0.56 | -1.20 | -0.62 | -1.84 |
| H23 | -0.35 | -1.05 | 1.30 | 0.75 | 0.29 | -4.16 |
| H24 | -0.17 | 1.05 | -0.10 | 0.92 | -1.27 | -3.09 |

N#CC[C@H](C=O)CCc1ccccc1:

Energy above the relaxed shape: 0.37 eV

| atom | Fx (eV/Å) | Fy (eV/Å) | Fz (eV/Å) | x (Å) | y (Å) | z (Å) |
| --- | --- | --- | --- | --- | --- | --- |
| N1 | -0.01 | -0.02 | -0.02 | -3.33 | -1.16 | -2.78 |
| C2 | 0.01 | 0.02 | 0.01 | -2.88 | -0.47 | -1.98 |
| C3 | 0.01 | -0.02 | 0.02 | -2.28 | 0.37 | -0.94 |
| C4 | 0.00 | 0.00 | -0.01 | -1.87 | -0.45 | 0.28 |
| C5 | 0.00 | -0.06 | 0.01 | -1.28 | 0.46 | 1.33 |
| O6 | 0.00 | 0.06 | -0.01 | -1.30 | 1.66 | 1.28 |
| C7 | -0.03 | -0.01 | 0.00 | -0.96 | -1.65 | -0.04 |
| C8 | 0.02 | 0.00 | 0.00 | 0.28 | -1.32 | -0.88 |
| C9 | 0.08 | -0.02 | 0.13 | 1.17 | -0.29 | -0.24 |
| C10 | 2.62 | -1.20 | 5.58 | 1.39 | 0.95 | -0.84 |
| C11 | 0.03 | -0.10 | 0.11 | 2.16 | 1.92 | -0.22 |
| C12 | 0.01 | 0.07 | -0.01 | 2.75 | 1.65 | 1.02 |
| C13 | -0.01 | -0.01 | -0.01 | 2.56 | 0.41 | 1.61 |
| C14 | -0.01 | -0.02 | -0.01 | 1.78 | -0.55 | 0.99 |
| H15 | 0.01 | 0.01 | -0.01 | -1.42 | 0.89 | -1.35 |
| H16 | -0.01 | 0.01 | 0.00 | -3.00 | 1.14 | -0.65 |
| H17 | 0.00 | 0.00 | 0.00 | -2.77 | -0.86 | 0.74 |
| H18 | 0.00 | 0.00 | 0.00 | -0.86 | -0.06 | 2.21 |
| H19 | 0.00 | 0.00 | 0.00 | -0.65 | -2.10 | 0.90 |
| H20 | 0.01 | 0.02 | 0.01 | -1.55 | -2.40 | -0.57 |
| H21 | -0.01 | 0.00 | -0.02 | -0.02 | -0.98 | -1.87 |
| H22 | 0.00 | 0.01 | 0.00 | 0.83 | -2.25 | -1.03 |
| H23 | -2.71 | 1.28 | -5.79 | 0.99 | 1.13 | -1.69 |
| H24 | 0.00 | 0.01 | -0.01 | 2.31 | 2.88 | -0.69 |
| H25 | 0.00 | -0.02 | 0.00 | 3.35 | 2.41 | 1.51 |
| H26 | 0.01 | 0.00 | 0.01 | 3.02 | 0.19 | 2.57 |
| H27 | 0.00 | -0.01 | 0.01 | 1.64 | -1.52 | 1.46 |